## Bond lengths and angles of CC(=O)C1(C(=O)O)CCCCC1 (computed, gas phase, atoms numbered as in the SMILES, hydrogens last)

bond	length (Å)
C1-C2	1.507
C2=O3	1.208
C2-C4	1.542
C4-C5	1.518
C5=O6	1.204
C5-O7	1.351
C4-C8	1.532
C8-C9	1.524
C9-C10	1.524
C10-C11	1.524
C11-C12	1.527
C12-C4	1.541

angle	value (degrees)
C1-C2-O3	121.9
C1-C2-C4	117.6
O3-C2-C4	120.5
C2-C4-C5	108.3
C2-C4-C8	110.3
C2-C4-C12	107.0
C5-C4-C8	111.3
C5-C4-C12	109.8
C8-C4-C12	110.0
C4-C5-O6	126.2
C4-C5-O7	111.8
O6-C5-O7	121.9
C4-C8-C9	111.6
C8-C9-C10	110.8